**Geometry, computed (isolated molecules, Å, at the energy minimum)**

CC(=O)Cc1nccc(-c2ccc(N)cc2)n1, C13H13N3O:

30
CC(=O)Cc1nccc(-c2ccc(N)cc2)n1
C -0.493 -0.137 -0.829
C -1.056 -0.964 -1.807
C 2.963 0.105 -1.949
N 1.070 -1.090 -2.891
H -2.934 -0.947 0.126
C -2.506 -0.118 0.671
C 1.513 -0.280 -1.927
O 4.668 0.077 -0.289
H 3.075 1.183 -1.863
C -2.682 1.451 2.498
N 0.800 0.204 -0.908
C -1.436 1.974 2.138
H 3.262 -2.553 -1.320
H 0.230 1.852 0.798
C 3.404 -1.937 -0.432
C -0.226 -1.415 -2.813
C -3.207 0.395 1.749
H -4.092 1.401 3.961
H -0.604 -2.061 -3.595
H -2.859 2.493 4.232
H -2.100 -1.236 -1.795
H -1.019 2.796 2.706
C 3.766 -0.528 -0.820
C -0.737 1.451 1.066
C -1.259 0.399 0.307
H -4.168 -0.025 2.018
N -3.408 2.009 3.543
H 3.400 -0.229 -2.891
H 4.177 -2.352 0.207
H 2.455 -1.921 0.106

Rotational constants (GHz): 0.885, 0.245, 0.206

CC(=O)Cc1nccc(CCO)n1, C9H12N2O2:

25
CC(=O)Cc1nccc(CCO)n1
C -1.014 1.396 -0.430
C -2.386 -0.235 -1.468
H 1.994 -3.796 1.662
H 1.360 1.498 0.706
O 1.409 2.318 1.215
C -0.237 -0.693 -0.946
H -1.694 3.260 0.332
H -0.188 3.347 -0.579
H 0.755 -2.449 -1.628
H -3.322 -0.571 -1.895
H -0.417 2.021 2.151
H 3.031 -2.740 0.676
N -0.002 0.519 -0.437
H 2.132 -4.034 -0.101
C -2.257 1.039 -0.944
N -1.383 -1.115 -1.479
C 0.885 -1.676 -0.871
H -3.086 1.731 -0.936
C 0.070 2.699 1.440
C 0.944 -2.351 0.494
H 0.097 3.690 1.889
H 1.840 -1.181 -1.051
C -0.745 2.754 0.151
O 0.119 -2.132 1.348
C 2.095 -3.298 0.703

Rotational constants (GHz): 1.073, 0.600, 0.428

CC(=O)Cc1nccc(CN)n1, C8H11N3O:

23
CC(=O)Cc1nccc(CN)n1
C -0.265 -0.899 -0.175
C -2.037 -1.200 1.196
C 0.610 0.943 2.843
H -3.015 -1.636 1.358
H 1.815 -0.085 -3.727
H -0.033 -2.002 -1.985
H 1.617 1.981 1.433
C -1.424 -0.432 2.172
N -1.471 -1.441 0.013
H 0.447 0.819 -4.417
H -0.008 1.162 3.713
O -0.523 1.040 -2.097
C 0.367 -1.105 -1.514
N 0.417 -0.161 0.701
H 1.469 0.370 3.193
C 0.730 -0.037 -3.815
H -1.904 -0.238 3.120
N 1.097 2.192 2.276
C -0.167 0.081 1.878
H 0.404 -0.959 -4.296
C 0.118 0.076 -2.443
H 1.446 -1.227 -1.407
H 0.312 2.759 1.980

Rotational constants (GHz): 1.493, 0.624, 0.492

CC(=O)Cc1nccc(CO)n1, C8H10N2O2:

22
CC(=O)Cc1nccc(CO)n1
C 3.208 2.039 -0.150
C 0.686 1.587 -0.126
H 3.046 3.035 0.262
H 4.154 1.641 0.201
H -0.449 -1.547 -2.172
H 0.656 1.730 -1.207
C 2.085 1.123 0.257
O 2.273 0.087 0.849
H 3.227 2.137 -1.236
C -2.117 -1.235 1.087
C -0.353 0.603 0.299
C -1.478 -1.328 -0.146
H -2.829 -1.979 1.412
H 0.503 2.551 0.350
H -1.479 -3.400 -0.602
H -2.265 0.007 2.835
N -0.922 0.791 1.485
C -1.735 -2.462 -1.104
H -2.804 -2.494 -1.330
O -1.004 -2.331 -2.292
C -1.803 -0.141 1.868
N -0.600 -0.412 -0.540

Rotational constants (GHz): 1.512, 0.618, 0.489

CC(=O)Cc1nccc(Cl)n1, C7H7ClN2O:

18
CC(=O)Cc1nccc(Cl)n1
C 1.468 -2.255 0.020
N -0.176 -0.659 -1.433
H 0.893 -3.839 -1.339
H 0.125 1.807 -0.822
H -1.520 3.295 0.527
C 0.516 -0.240 -0.364
H 1.180 1.551 0.574
N 1.342 -0.974 0.377
O -1.512 0.338 1.367
C -0.026 -1.927 -1.754
H -2.081 2.684 2.102
H 2.137 -2.858 0.620
Cl -0.904 -2.498 -3.125
H -0.388 3.190 1.866
C -0.896 1.305 0.987
C 0.299 1.178 0.051
C 0.793 -2.804 -1.055
C -1.250 2.707 1.405

Rotational constants (GHz): 1.852, 0.551, 0.470